Conformers, computed (gas phase, atoms numbered as in the SMILES, hydrogens last, ±0.1 kcal/mol)

**N#CN[C@@H](CN)C(=O)O**

conformer: shape | relative energy (kcal/mol)
- 1: C2-N3-C4-C5 78°; N3-C4-C5-N6 -174°; C4-C5-N6-H14 -163°; N3-C4-C7-O8 15°; C4-C7-O9-H16 7°; hydrogen bond O9-H···N6 1.78 Å | 0.00
- 2: C2-N3-C4-C5 177°; N3-C4-C5-N6 53°; C4-C5-N6-H14 75°; N3-C4-C7-O8 -27°; C4-C7-O9-H16 178° | 2.72
- 3: C2-N3-C4-C5 55°; N3-C4-C5-N6 64°; C4-C5-N6-H14 -69°; N3-C4-C7-O8 78°; C4-C7-O9-H16 7°; hydrogen bond O9-H···N6 1.74 Å | 2.95
- 4: C2-N3-C4-C5 139°; N3-C4-C5-N6 -64°; C4-C5-N6-H14 -177°; N3-C4-C7-O8 -17°; C4-C7-O9-H16 178° | 4.05
- 5: C2-N3-C4-C5 78°; N3-C4-C5-N6 -164°; C4-C5-N6-H14 66°; N3-C4-C7-O8 4°; C4-C7-O9-H16 180° | 4.32

**N#Cc1ccc([C@@H](NBr)C(=O)O)cc1**

- 1: C5-C6-C7-N8 103°; C6-C7-N8-Br9 -174°; C6-C7-C10-O11 -88°; C7-C10-O12-H19 -177° | 0.00
- 2: C5-C6-C7-N8 -36°; C6-C7-N8-Br9 -78°; C6-C7-C10-O11 -137°; C7-C10-O12-H19 177° | 0.46
- 3: C5-C6-C7-N8 116°; C6-C7-N8-Br9 -54°; C6-C7-C10-O11 -88°; C7-C10-O12-H19 -177° | 0.86
- 4: C5-C6-C7-N8 139°; C6-C7-N8-Br9 -71°; C6-C7-C10-O11 14°; C7-C10-O12-H19 -179° | 1.88
- 5: C5-C6-C7-N8 133°; C6-C7-N8-Br9 -172°; C6-C7-C10-O11 95°; C7-C10-O12-H19 178° | 1.98

**N#Cc1ccc([C@@H](NC(F)F)C(=O)O)cc1**

- 1: C5-C6-C7-N8 108°; C6-C7-N8-C9 -150°; C7-N8-C9-F10 -48°; C6-C7-C12-O13 -95°; C7-C12-O14-H22 -177° | 0.00
- 2: C5-C6-C7-N8 -47°; C6-C7-N8-C9 -176°; C7-N8-C9-F10 57°; C6-C7-C12-O13 -108°; C7-C12-O14-H22 -178° | 0.90
- 3: C5-C6-C7-N8 122°; C6-C7-N8-C9 -151°; C7-N8-C9-F10 -177°; C6-C7-C12-O13 -92°; C7-C12-O14-H22 -177° | 1.29
- 4: C5-C6-C7-N8 -49°; C6-C7-N8-C9 -67°; C7-N8-C9-F10 -61°; C6-C7-C12-O13 18°; C7-C12-O14-H22 -178° | 1.59
- 5: C5-C6-C7-N8 102°; C6-C7-N8-C9 -173°; C7-N8-C9-F10 66°; C6-C7-C12-O13 -103°; C7-C12-O14-H22 -178° | 2.09

**N#Cc1ccc([C@@H](NCN)C(=O)O)cc1**

- 1: C5-C6-C7-N8 -74°; C6-C7-N8-C9 -169°; C7-N8-C9-N10 70°; N8-C9-N10-H22 -171°; C6-C7-C11-O12 -99° | 0.00
- 2: C5-C6-C7-N8 -28°; C6-C7-N8-C9 -159°; C7-N8-C9-N10 -179°; N8-C9-N10-H22 -67°; C6-C7-C11-O12 80°; hydrogen bond O13-H···N8 1.96 Å | 0.97
- 3: C5-C6-C7-N8 -62°; C6-C7-N8-C9 -134°; C7-N8-C9-N10 -79°; N8-C9-N10-H22 161°; C6-C7-C11-O12 7°; hydrogen bond O13-H···N10 1.77 Å | 0.99
- 4: C5-C6-C7-N8 120°; C6-C7-N8-C9 -53°; C7-N8-C9-N10 -180°; N8-C9-N10-H22 67°; C6-C7-C11-O12 -92° | 1.11
- 5: C5-C6-C7-N8 84°; C6-C7-N8-C9 46°; C7-N8-C9-N10 179°; N8-C9-N10-H22 -73°; C6-C7-C11-O12 30°; hydrogen bond O13-H···N8 1.91 Å | 1.97